**Computed bond dissociation enthalpies (isolated molecules, 298.15 K, some bonds left out, machine-learned potential, ±0.5 kcal/mol)**

COC(=O)CC(CF)N=O:

bond	radicals formed	bond dissociation enthalpy (kcal/mol)
C-N	COC(=O)C[CH]CF + [N]=O	39.9
C-C	[CH2]C(=O)OC + O=N[CH]CF	58.0
C-C	COC(=O)C[CH]N=O + [CH2]F	61.7
C-H	COC(=O)C[C](CF)N=O + [H] (hydrogen atom)	69.9
C-O	[CH3] (methyl radical) + [O]C(=O)CC(CF)N=O	89.3
C-H	COC(=O)[CH]C(CF)N=O + [H] (hydrogen atom)	96.6
C-H	COC(=O)CC([CH]F)N=O + [H] (hydrogen atom)	98.5
C-H	[CH2]OC(=O)CC(CF)N=O + [H] (hydrogen atom)	100.0
C-O	C[O] (methoxy radical) + O=[C]CC(CF)N=O	101.7

C=CC(N=C=O)OC(C)=O:

bond	radicals formed	bond dissociation enthalpy (kcal/mol)
C-O	C=C[CH]N=C=O + CC([O])=O	71.6
C-N	C=C[CH]OC(C)=O + [N]=C=O	77.6
C-H	C=C[C](N=C=O)OC(C)=O + [H] (hydrogen atom)	82.9
C-C	C=CC(N=C=O)O[C]=O + [CH3] (methyl radical)	95.4
C-C	[CH]=C (vinyl radical) + CC(=O)O[CH]N=C=O	96.3
C-H	[CH2]C(=O)OC(C=C)N=C=O + [H] (hydrogen atom)	98.5
C-O	C=CC([O])N=C=O + C[C]=O (acetyl radical)	99.4
C-H	C=[C]C(N=C=O)OC(C)=O + [H] (hydrogen atom)	111.6
C-H	[CH]=CC(N=C=O)OC(C)=O + [H] (hydrogen atom)	112.2

CC(=O)NCCCCCC(=O)O:

bond	radicals formed	bond dissociation enthalpy (kcal/mol)
C-C	[CH2]NC(C)=O + [CH2]CCCC(=O)O	85.8
C-C	[CH3] (methyl radical) + O=[C]NCCCCCC(=O)O	88.4
C-C	[CH2]CCCNC(C)=O + [CH2]C(=O)O	88.7
C-C	[CH2]CCNC(C)=O + [CH2]CC(=O)O	91.9
C-C	[CH2]CNC(C)=O + [CH2]CCC(=O)O	92.6
C-H	CC(=O)NCCCC[CH]C(=O)O + [H] (hydrogen atom)	94.1
C-C	[CH2]CCCCNC(C)=O + O=[C]O	95.8
C-H	CC(=O)N[CH]CCCCC(=O)O + [H] (hydrogen atom)	96.2
C-H	CC(=O)NC[CH]CCCC(=O)O + [H] (hydrogen atom)	97.8
C-H	CC(=O)NCC[CH]CCC(=O)O + [H] (hydrogen atom)	98.3
C-H	[CH2]C(=O)NCCCCCC(=O)O + [H] (hydrogen atom)	98.4
C-H	CC(=O)NCCC[CH]CC(=O)O + [H] (hydrogen atom)	98.4
C-N	CC([NH])=O + [CH2]CCCCC(=O)O	98.4
C-N	C[C]=O (acetyl radical) + [NH]CCCCCC(=O)O	98.5
N-H	CC(=O)[N]CCCCCC(=O)O + [H] (hydrogen atom)	109.2
C-O	CC(=O)NCCCCC[C]=O + [OH] (hydroxyl radical)	110.8
O-H	CC(=O)NCCCCCC([O])=O + [H] (hydrogen atom)	110.8

O=CCC(=O)c1ccc(Cl)cc1:

bond	radicals formed	bond dissociation enthalpy (kcal/mol)
C-C	[CH2]C=O + O=[C]c1ccc(Cl)cc1	75.8
C-C	[CH]=O (formyl radical) + [CH2]C(=O)c1ccc(Cl)cc1	76.4
C-H	O=[C]CC(=O)c1ccc(Cl)cc1 + [H] (hydrogen atom)	89.8
C-H	O=C[CH]C(=O)c1ccc(Cl)cc1 + [H] (hydrogen atom)	90.2
C-Cl	O=CCC(=O)c1cc[c]cc1 + [Cl] (chlorine atom)	96.8
C-C	O=[C]CC=O + Clc1cc[c]cc1	99.2
C-H	O=CCC(=O)c1[c]cc(Cl)cc1 + [H] (hydrogen atom)	112.5
C-H	O=CCC(=O)c1c[c]c(Cl)cc1 + [H] (hydrogen atom)	114.6

CC(=O)Oc1ccnc(CO)n1:

bond	radicals formed	bond dissociation enthalpy (kcal/mol)
C-H	CC(=O)Oc1ccnc([CH]O)n1 + [H] (hydrogen atom)	80.0
C-O	C[C]=O (acetyl radical) + [O]c1ccnc(CO)n1	84.9
C-O	[CH2]c1nccc(OC(C)=O)n1 + [OH] (hydroxyl radical)	85.7
C-C	[CH3] (methyl radical) + O=[C]Oc1ccnc(CO)n1	92.8
C-O	CC([O])=O + OCc1n[c]ccn1	98.4
C-H	[CH2]C(=O)Oc1ccnc(CO)n1 + [H] (hydrogen atom)	98.5
C-C	CC(=O)Oc1ccn[c]n1 + [CH2]O	100.7
C-H	CC(=O)Oc1c[c]nc(CO)n1 + [H] (hydrogen atom)	108.3
O-H	CC(=O)Oc1ccnc(C[O])n1 + [H] (hydrogen atom)	109.4
C-H	CC(=O)Oc1[c]cnc(CO)n1 + [H] (hydrogen atom)	115.1

O=C(C=CO)CO:

bond	radicals formed	bond dissociation enthalpy (kcal/mol)
C-H	O=C([CH]O)C=CO + [H] (hydrogen atom)	80.0
C-C	O=[C]C=CO + [CH2]O	86.4
C-O	[CH2]C(=O)C=CO + [OH] (hydroxyl radical)	89.4
O-H	[O]C=CC(=O)CO + [H] (hydrogen atom)	94.8
O-H	[O]CC(=O)C=CO + [H] (hydrogen atom)	108.2
C-H	O=C(C=[C]O)CO + [H] (hydrogen atom)	108.5
C-C	O=[C]CO + [CH]=CO	109.9
C-H	O=C([C]=CO)CO + [H] (hydrogen atom)	116.8
C-O	[CH]=CC(=O)CO + [OH] (hydroxyl radical)	119.3

CC(=O)Oc1cccc(NCCO)c1:

bond	radicals formed	bond dissociation enthalpy (kcal/mol)
C-O	C[C]=O (acetyl radical) + [O]c1cccc(NCCO)c1	74.6
C-N	CC(=O)Oc1cccc([NH])c1 + [CH2]CO	75.0
C-C	[CH2]Nc1cccc(OC(C)=O)c1 + [CH2]O	79.1
N-H	CC(=O)Oc1cccc([N]CCO)c1 + [H] (hydrogen atom)	87.6
C-H	CC(=O)Oc1cccc(N[CH]CO)c1 + [H] (hydrogen atom)	90.1
C-C	[CH3] (methyl radical) + O=[C]Oc1cccc(NCCO)c1	92.6
C-H	CC(=O)Oc1cccc(NC[CH]O)c1 + [H] (hydrogen atom)	94.1
C-O	[CH2]CNc1cccc(OC(C)=O)c1 + [OH] (hydroxyl radical)	95.4
C-H	[CH2]C(=O)Oc1cccc(NCCO)c1 + [H] (hydrogen atom)	98.6
C-O	CC([O])=O + OCCNc1c[c]ccc1	100.0
C-N	CC(=O)Oc1c[c]ccc1 + [NH]CCO	100.3
O-H	CC(=O)Oc1cccc(NCC[O])c1 + [H] (hydrogen atom)	105.7
C-H	CC(=O)Oc1[c]c(NCCO)ccc1 + [H] (hydrogen atom)	112.2
C-H	CC(=O)Oc1c[c]cc(NCCO)c1 + [H] (hydrogen atom)	112.6
C-H	CC(=O)Oc1cc[c]c(NCCO)c1 + [H] (hydrogen atom)	113.0
C-H	CC(=O)Oc1[c]ccc(NCCO)c1 + [H] (hydrogen atom)	115.1